Calculated positions (bohr) and forces (hartree/bohr, ±0.00018), distorted molecules. Atoms in the order of the SMILES, hydrogens last

# C[Si](C)(C)[C@@H]1C=C[C@H](c2ccco2)C=C1

Energy above the relaxed shape: 0.0274 hartree

atom x y z Fx Fy Fz
C1 2.158 -0.015 -3.327 -0.0069 -0.0266 0.0371
Si2 1.165 3.205 -2.385 0.0039 0.0149 0.0093
C3 4.047 5.248 -1.827 -0.0183 0.0044 0.0415
C4 -0.770 4.798 -4.902 -0.0073 -0.0037 -0.0009
C5 -0.793 3.116 0.708 0.0225 0.0462 -0.0057
C6 0.691 2.146 2.893 0.0223 0.0251 -0.0142
C7 0.221 -0.005 4.030 -0.0224 -0.0101 -0.0006
C8 -2.078 -1.566 3.377 -0.0028 -0.0270 0.0489
C9 -1.336 -4.228 2.709 -0.0005 -0.0202 0.0156
C10 -1.749 -6.568 3.847 0.0140 0.0312 -0.0420
C11 -0.512 -8.338 2.139 -0.0364 -0.0507 0.0702
C12 0.579 -7.019 0.402 0.0509 0.0136 -0.0850
O13 0.152 -4.540 0.607 -0.0119 0.0201 0.0130
C14 -3.709 -0.407 1.468 -0.0181 -0.0010 -0.0195
C15 -3.064 1.708 0.262 -0.0598 -0.0057 -0.0239
H16 3.355 -0.933 -1.774 -0.0169 0.0138 -0.0200
H17 0.537 -1.323 -3.642 0.0106 0.0104 0.0020
H18 3.277 0.036 -4.980 0.0128 0.0008 -0.0207
H19 5.334 4.426 -0.408 -0.0056 0.0003 -0.0038
H20 5.122 5.507 -3.463 0.0154 0.0052 -0.0289
H21 3.513 7.156 -1.066 0.0026 -0.0157 -0.0085
H22 0.382 5.030 -6.619 -0.0040 0.0011 0.0052
H23 -1.493 6.670 -4.297 0.0050 -0.0106 -0.0037
H24 -2.401 3.589 -5.407 0.0062 0.0073 0.0012
H25 -1.295 5.214 1.010 0.0080 -0.0259 -0.0031
H26 2.403 3.201 3.418 -0.0098 -0.0028 -0.0012
H27 1.391 -0.596 5.546 0.0077 -0.0090 0.0108
H28 -3.249 -1.842 5.216 0.0170 0.0042 -0.0256
H29 -2.822 -6.875 5.509 -0.0059 -0.0048 0.0088
H30 -0.529 -10.397 2.382 0.0035 0.0136 -0.0042
H31 1.747 -7.495 -1.299 -0.0153 0.0010 0.0234
H32 -5.486 -1.388 0.946 0.0140 0.0070 0.0064
H33 -4.524 2.424 -1.156 0.0255 -0.0065 0.0183

# CS(=O)(=O)C[C@H](CN)[C@H]1CO1

Energy above the relaxed shape: 0.2636 hartree

atom x y z Fx Fy Fz
C1 3.669 -5.202 -1.025 -0.1413 -0.0433 -0.2321
S2 2.076 -2.385 -2.199 0.1124 0.0786 0.1200
O3 4.199 -0.604 -2.490 -0.0110 -0.0181 -0.0102
O4 0.379 -2.590 -4.116 -0.0718 -0.0361 -0.0934
C5 0.438 -0.980 0.447 0.0638 -0.2119 0.0132
C6 -1.423 0.548 -0.239 0.0362 0.2151 0.1433
C7 0.109 3.478 -0.927 -0.1163 -0.0376 -0.0194
N8 2.171 3.946 0.607 -0.0434 -0.0600 0.0324
C9 -2.439 1.336 2.509 -0.1429 -0.0657 -0.0912
C10 -5.441 1.688 2.409 0.0781 -0.0957 -0.1016
O11 -4.195 -0.747 3.435 0.0004 0.0666 -0.0064
H12 4.667 -4.888 0.402 0.0842 0.0210 0.1217
H13 1.928 -6.606 -1.195 0.0465 0.0177 0.0217
H14 4.666 -5.427 -3.131 -0.0096 -0.0049 0.0631
H15 1.949 -0.756 1.758 0.0017 0.0239 0.0138
H16 -0.654 -2.878 1.192 0.0260 0.0349 -0.0069
H17 -2.868 -0.044 -1.155 -0.0868 -0.0342 -0.0736
H18 -1.581 4.779 -1.229 0.0309 -0.0021 0.0235
H19 0.176 2.672 -2.681 0.0406 0.0045 -0.0619
H20 2.774 5.565 0.403 0.0261 0.1036 -0.0056
H21 3.533 2.946 -0.059 0.0407 -0.0372 -0.0139
H22 -1.752 2.573 3.763 0.0450 0.0323 0.0473
H23 -6.228 2.907 3.612 -0.0352 0.0372 0.0506
H24 -6.419 1.342 0.295 0.0257 0.0115 0.0656

# Cc1ccc(/C=C(\O)CC#N)cc1

Energy above the relaxed shape: 0.1232 hartree

atom x y z Fx Fy Fz
C1 -1.685 -2.121 7.531 0.2313 -0.0267 -0.0584
C2 -1.111 -1.353 4.801 -0.0134 0.0131 0.0285
C3 -0.910 -3.148 2.946 0.0170 0.0517 -0.0807
C4 -0.456 -2.157 0.329 -0.0139 0.0579 0.0689
C5 -0.339 0.608 -0.158 0.0033 -0.0888 0.0303
C6 0.121 1.327 -2.733 -0.0597 0.0990 -0.0064
C7 1.631 0.432 -4.471 0.0054 -0.0182 -0.0008
O8 3.171 -1.575 -4.105 0.0055 -0.0147 0.0152
C9 1.887 1.431 -7.078 0.1114 -0.0252 0.0649
C10 0.580 3.462 -7.752 -0.1551 0.2111 -0.0438
N11 -0.830 5.314 -8.143 0.0927 -0.1184 0.0220
C12 -0.593 2.262 1.940 0.0075 -0.0648 -0.0405
C13 -0.891 1.268 4.273 -0.0087 0.0257 0.0526
H14 -3.278 -1.851 8.140 -0.1756 0.0376 0.0631
H15 -1.249 -4.144 7.548 -0.0036 0.0017 0.0093
H16 -0.096 -1.155 8.799 -0.0389 -0.0198 -0.0218
H17 -1.016 -5.131 3.144 -0.0040 -0.0161 0.0098
H18 -0.612 -3.308 -1.255 0.0020 -0.0249 -0.0235
H19 -0.985 3.266 -3.352 0.0287 -0.0513 0.0136
H20 2.955 -2.154 -2.336 0.0034 0.0080 -0.0216
H21 1.710 0.075 -8.352 -0.0176 -0.0705 -0.0564
H22 4.007 1.767 -7.301 -0.0202 0.0047 0.0037
H23 -0.420 4.079 1.377 0.0021 0.0634 0.0018
H24 -1.006 2.725 5.934 0.0007 -0.0345 -0.0300